# Enthalpies of isomers (computed, isolated molecules, 298.15 K)

## C7H9NOS (±0.8 kJ/mol)

| isomer | relative enthalpy (kJ/mol) |
| --- | --- |
| C=C[C@H](O/C=C\C#N)SC | 0.0 |
| C=C[C@H](O/C=C/C#N)SC | 2.2 |

## C5H13BO3 (±1.7 kJ/mol)

| isomer | relative enthalpy (kJ/mol) |
| --- | --- |
| CC(C)[C@H](O)CB(O)O | 0.0 |
| OCCCCCB(O)O | 30.6 |
| CC(C)COCB(O)O | 54.3 |

## C5H10O3S (±0.8 kJ/mol)

| isomer | relative enthalpy (kJ/mol) |
| --- | --- |
| C/C=C\OCS(C)(=O)=O | 0.0 |
| C/C=C/OCS(C)(=O)=O | 1.8 |

## C10H22N2O2S2Si (±1.1 kJ/mol)

| isomer | relative enthalpy (kJ/mol) |
| --- | --- |
| CO[C@]1(/C(C[Si](C)(C)C)=N/O)SCN[C@@H]1SC | 0.0 |
| CO[C@]1(/C(C[Si](C)(C)C)=N/O)SCN[C@H]1SC | 10.0 |
| CO[C@]1(/C(C[Si](C)(C)C)=N\O)SCN[C@@H]1SC | 21.0 |
| CO[C@]1(/C(C[Si](C)(C)C)=N\O)SCN[C@H]1SC | 23.1 |

## C7H13N3O2Si (±2 kJ/mol)

| isomer | relative enthalpy (kJ/mol) |
| --- | --- |
| C[Si](C)(C)c1c(C(N)=O)n[nH]c1O | 0.0 |
| COC(=O)n1cnc([Si](C)(C)C)n1 | 61.4 |
| CC(=O)NC[Si](C)(C)c1conn1 | 180.6 |

## C4H8N2O4 (±1.9 kJ/mol)

| isomer | relative enthalpy (kJ/mol) |
| --- | --- |
| NC(=O)CNC(=O)OCO | 0.0 |
| CCOC(=O)NC[N+](=O)[O-] | 309.1 |
| CCNC(=O)OC[N+](=O)[O-] | 318.6 |
| COCOC(=N)C[N+](=O)[O-] | 459.5 |

## C8H16O2Si (±0.9 kJ/mol)

| isomer | relative enthalpy (kJ/mol) |
| --- | --- |
| C[Si](C)(C)[C@H]1C[C@@H]1CC(=O)O | 0.0 |
| C[Si](C)(C)[C@H]1C[C@H]1CC(=O)O | 7.8 |

## C9H16F2N4O5S (±1.3 kJ/mol)

| isomer | relative enthalpy (kJ/mol) |
| --- | --- |
| CS(=O)(=O)[C@]1(C(=O)O)CN(C(F)F)C[C@](/C=N\O)(NN)C1 | 0.0 |
| CS(=O)(=O)[C@]1(C(=O)O)CN(C(F)F)C[C@](/C=N/O)(NN)C1 | 4.6 |
| CS(=O)(=O)[C@]1(C(=O)O)CN(C(F)F)C[C@@](/C=N/O)(NN)C1 | 8.6 |
| CS(=O)(=O)[C@]1(C(=O)O)CN(C(F)F)C[C@@](/C=N\O)(NN)C1 | 8.7 |